Electron affinities of radicals, calculated (isolated molecules, 298.15 K, machine-learned potential, ±0.5 kcal/mol):

{"radical": "C[C](C=O)[Si](C)(C)C", "anion": "C[C-](C=O)[Si](C)(C)C", "electron_affinity_kcal_per_mol": 46.8}
{"radical": "C=CCOC=CC[NH]", "anion": "C=CCOC=CC[NH-]", "electron_affinity_kcal_per_mol": 21.0}
{"radical": "[NH]Nc1sc(F)nc1F", "anion": "[NH-]Nc1sc(F)nc1F", "electron_affinity_kcal_per_mol": 28.4}
{"radical": "N[N]c1sc(F)nc1F", "anion": "N[N-]c1sc(F)nc1F", "electron_affinity_kcal_per_mol": 34.1}
{"radical": "[CH2]S(=O)C=CC=O", "anion": "[CH2-]S(=O)C=CC=O", "electron_affinity_kcal_per_mol": 55.1}
{"radical": "N#C[C]1CCCC1CO", "anion": "N#C[C-]1CCCC1CO", "electron_affinity_kcal_per_mol": 37.0}
{"radical": "N#CC1CCCC1C[O]", "anion": "N#CC1CCCC1C[O-]", "electron_affinity_kcal_per_mol": 56.9}
{"radical": "CCOC(=O)[N]CS", "anion": "CCOC(=O)[N-]CS", "electron_affinity_kcal_per_mol": 69.4}
{"radical": "CCOC(=O)NC[S]", "anion": "CCOC(=O)NC[S-]", "electron_affinity_kcal_per_mol": 57.4}
{"radical": "CSCC([O])CC=O", "anion": "CSCC([O-])CC=O", "electron_affinity_kcal_per_mol": 61.1}
{"radical": "CSCC(O)[CH]C=O", "anion": "CSCC(O)[CH-]C=O", "electron_affinity_kcal_per_mol": 56.8}